## Conformers, computed (isolated molecules, atoms numbered as in the SMILES, hydrogens last, machine-learned potential, ±0.4 kJ/mol)

### CC(C)CSCC(N)=O

conformer	shape	energy above the lowest (kJ/mol)
1	C1-C2-C4-S5 -60°; C2-C4-S5-C6 -63°; C4-S5-C6-C7 -58°; S5-C6-C7-N8 -45°; C6-C7-N8-H21 176°	0.00
2	C1-C2-C4-S5 -171°; C2-C4-S5-C6 71°; C4-S5-C6-C7 -82°; S5-C6-C7-N8 -33°; C6-C7-N8-H21 16°	1.72
3	C1-C2-C4-S5 -174°; C2-C4-S5-C6 176°; C4-S5-C6-C7 67°; S5-C6-C7-N8 33°; C6-C7-N8-H21 -11°	2.21
4	C1-C2-C4-S5 -173°; C2-C4-S5-C6 178°; C4-S5-C6-C7 -67°; S5-C6-C7-N8 -33°; C6-C7-N8-H21 179°	2.44
5	C1-C2-C4-S5 -64°; C2-C4-S5-C6 177°; C4-S5-C6-C7 -66°; S5-C6-C7-N8 -35°; C6-C7-N8-H21 177°	4.30

### C=C[C@H]1C[C@@H]([N+](=O)[O-])CN1C(C)C

conformer	shape	energy above the lowest (kJ/mol)
1	C1-C2-C3-C4 123°; C4-C5-N6-O7 43°; C9-N10-C11-C12 -178°	0.00
2	C1-C2-C3-C4 -107°; C4-C5-N6-O7 -129°; C9-N10-C11-C12 67°	7.69
3	C1-C2-C3-C4 -110°; C4-C5-N6-O7 134°; C9-N10-C11-C12 -71°	8.41
4	C1-C2-C3-C4 119°; C4-C5-N6-O7 51°; C9-N10-C11-C12 57°	8.66

### C#CC/C(O)=C/c1ccc([N+](=O)[O-])cc1

conformer	shape	energy above the lowest (kJ/mol)
1	C2-C3-C4-O5 -42°; C3-C4-O5-H19 19°; C4-C6-C7-C8 177°; C9-C10-N11-O12 179°	0.00
2	C2-C3-C4-O5 179°; C3-C4-O5-H19 172°; C4-C6-C7-C8 -40°; C9-C10-N11-O12 1°	1.99
3	C2-C3-C4-O5 -180°; C3-C4-O5-H19 0°; C4-C6-C7-C8 0°; C9-C10-N11-O12 179°	7.16
4	C2-C3-C4-O5 -66°; C3-C4-O5-H19 170°; C4-C6-C7-C8 -40°; C9-C10-N11-O12 -178°	7.82

### OCCBc1ccco1

conformer	shape	energy above the lowest (kJ/mol)
1	H10-O1-C2-C3 178°; O1-C2-C3-B4 -60°; C2-C3-B4-C5 146°; C3-B4-C5-C6 177°	0.00
2	H10-O1-C2-C3 63°; O1-C2-C3-B4 -60°; C2-C3-B4-C5 179°; C3-B4-C5-C6 -180°	0.83
3	H10-O1-C2-C3 -179°; O1-C2-C3-B4 180°; C2-C3-B4-C5 -180°; C3-B4-C5-C6 0°	3.97
4	H10-O1-C2-C3 60°; O1-C2-C3-B4 55°; C2-C3-B4-C5 68°; C3-B4-C5-C6 -179°	4.69
5	H10-O1-C2-C3 59°; O1-C2-C3-B4 178°; C2-C3-B4-C5 -178°; C3-B4-C5-C6 1°	5.16

### CC(C)(C)[C@H]1N[C@H]1Oc1ccccc1

conformer	shape	energy above the lowest (kJ/mol)
1	C1-C2-C5-N6 -147°; N6-C7-O8-C9 -82°; C7-O8-C9-C10 9°	0.00
2	C1-C2-C5-N6 -43°; N6-C7-O8-C9 160°; C7-O8-C9-C10 0°	1.29
3	C1-C2-C5-N6 98°; N6-C7-O8-C9 -81°; C7-O8-C9-C10 -171°	3.95
4	C1-C2-C5-N6 -46°; N6-C7-O8-C9 165°; C7-O8-C9-C10 177°	8.67

### CC(C)(C)[C@H]1N[C@@H]1Oc1ccccc1

conformer	shape	energy above the lowest (kJ/mol)
1	C1-C2-C5-N6 75°; N6-C7-O8-C9 84°; C7-O8-C9-C10 170°	0.00
2	C1-C2-C5-N6 -171°; N6-C7-O8-C9 -161°; C7-O8-C9-C10 4°	3.25
3	C1-C2-C5-N6 -176°; N6-C7-O8-C9 -157°; C7-O8-C9-C10 -3°	10.76